## Reaction energies, calculated (isolated molecules, 298.15 K, ±3 kJ/mol)

{"reaction": "C=CC(CN)OC(C)=O + C = C=CCOC(C)=O + CCN", "heat_of_reaction_kj_per_mol": 28, "delta_g_kj_per_mol": 18}
{"reaction": "C=CC(CN)OC(C)=O + C = C=CC(C)OC(C)=O + CN", "heat_of_reaction_kj_per_mol": 19, "delta_g_kj_per_mol": 11}
{"reaction": "C=CC(F)OC(=O)CF + C = C=C + CC(F)OC(=O)CF", "heat_of_reaction_kj_per_mol": 8, "delta_g_kj_per_mol": 4}
{"reaction": "C=CC(F)OC(=O)CF + [H][H] = CCC(F)OC(=O)CF", "heat_of_reaction_kj_per_mol": -138, "delta_g_kj_per_mol": -101}
{"reaction": "C=CC(F)OC(C)=O + Cl = CC(=O)OC(F)C(C)Cl", "heat_of_reaction_kj_per_mol": -74, "delta_g_kj_per_mol": -28}
{"reaction": "C=CC(F)OC(C)=O + ClCl = C=CC(F)OC(=O)CCl + Cl", "heat_of_reaction_kj_per_mol": -94, "delta_g_kj_per_mol": -91}